Calculated bond lengths and angles (isolated molecules, atoms numbered as in the SMILES, hydrogens last)

C/C(Br)=C\N(C)C

bond: length (Å)
- C1-C2: 1.489
- C2-Br3: 1.897
- C2=C4: 1.335
- C4-N5: 1.415
- N5-C6: 1.458
- N5-C7: 1.453
- C1-H8: 1.091
- C1-H9: 1.089
- C1-H10: 1.089
- C4-H11: 1.087
- C6-H12: 1.089
- C6-H13: 1.098
- C6-H14: 1.087
- C7-H15: 1.087
- C7-H16: 1.088
- C7-H17: 1.099

angle: value (degrees)
- C1-C2-Br3: 115.5
- C1-C2-C4: 126.4
- Br3-C2-C4: 118.1
- C2-C4-N5: 122.4
- C4-N5-C6: 113.0
- C4-N5-C7: 111.6
- C6-N5-C7: 111.2

C/C(Br)=C/S(C)(=O)=O

bond: length (Å)
- C1-C2: 1.492
- C2-Br3: 1.887
- C2=C4: 1.333
- C4-S5: 1.764
- S5-C6: 1.764
- S5=O7: 1.430
- S5=O8: 1.433
- C1-H9: 1.088
- C1-H10: 1.089
- C1-H11: 1.089
- C4-H12: 1.082
- C6-H13: 1.088
- C6-H14: 1.086
- C6-H15: 1.086

angle: value (degrees)
- C1-C2-Br3: 113.8
- C1-C2-C4: 123.7
- Br3-C2-C4: 122.6
- C2-C4-S5: 128.3
- C4-S5-C6: 104.4
- C4-S5-O7: 109.9
- C4-S5-O8: 104.9
- C6-S5-O7: 108.2
- C6-S5-O8: 107.9
- O7-S5-O8: 120.4

C/C(Br)=C\S(C)(=O)=O

bond: length (Å)
- C1-C2: 1.489
- C2-Br3: 1.898
- C2=C4: 1.334
- C4-S5: 1.763
- S5-C6: 1.766
- S5=O7: 1.431
- S5=O8: 1.433
- C1-H9: 1.089
- C1-H10: 1.085
- C1-H11: 1.090
- C4-H12: 1.080
- C6-H13: 1.086
- C6-H14: 1.087
- C6-H15: 1.088

angle: value (degrees)
- C1-C2-Br3: 113.4
- C1-C2-C4: 130.0
- Br3-C2-C4: 116.7
- C2-C4-S5: 125.2
- C4-S5-C6: 103.3
- C4-S5-O7: 105.8
- C4-S5-O8: 110.5
- C6-S5-O7: 108.0
- C6-S5-O8: 107.6
- O7-S5-O8: 120.3

C/C(Br)=C/[S@](C)=O

bond: length (Å)
- C1-C2: 1.491
- C2-Br3: 1.898
- C2=C4: 1.329
- C4-S5: 1.782
- S5-C6: 1.801
- S5=O7: 1.480
- C1-H8: 1.089
- C1-H9: 1.089
- C1-H10: 1.088
- C4-H11: 1.085
- C6-H12: 1.087
- C6-H13: 1.088
- C6-H14: 1.088

angle: value (degrees)
- C1-C2-Br3: 114.3
- C1-C2-C4: 125.9
- Br3-C2-C4: 119.9
- C2-C4-S5: 126.1
- C4-S5-C6: 95.9
- C4-S5-O7: 105.5
- C6-S5-O7: 106.7

C/C(Br)=C/c1ccc(C#N)cc1

bond: length (Å)
- C1-C2: 1.492
- C2-Br3: 1.897
- C2=C4: 1.336
- C4-C5: 1.469
- C5:C6: 1.398
- C6:C7: 1.386
- C7:C8: 1.396
- C8-C9: 1.434
- C9#N10: 1.158
- C8:C11: 1.396
- C11:C12: 1.385
- C12:C5: 1.400
- C1-H13: 1.089
- C1-H14: 1.089
- C1-H15: 1.089
- C4-H16: 1.086
- C6-H17: 1.079
- C7-H18: 1.080
- C11-H19: 1.080
- C12-H20: 1.082

angle: value (degrees)
- C1-C2-Br3: 112.9
- C1-C2-C4: 124.4
- Br3-C2-C4: 122.7
- C2-C4-C5: 130.3
- C4-C5-C6: 123.3
- C4-C5-C12: 118.0
- C6-C5-C12: 118.6
- C5-C6-C7: 120.7
- C6-C7-C8: 120.0
- C7-C8-C9: 120.0
- C7-C8-C11: 120.0
- C9-C8-C11: 120.0
- C8-C9-N10: 179.9
- C8-C11-C12: 119.5